Relaxed molecules, calculated positions (Å). Atoms in the order of the SMILES, hydrogens last

atom x y z
C1 3.151 -1.239 -0.406
C2 1.908 -0.502 0.013
O3 1.509 0.461 -0.607
C4 1.191 -1.059 1.230
C5 0.186 -0.142 1.844
C6 -1.001 0.088 1.283
O7 -1.377 -0.549 0.150
C8 -2.465 0.083 -0.542
B9 -2.049 1.434 -1.267
O10 -3.063 2.142 -1.841
O11 -0.785 1.894 -1.340
H12 2.954 -2.311 -0.460
H13 3.927 -1.092 0.346
H14 3.499 -0.872 -1.366
H15 0.708 -1.977 0.878
H16 1.942 -1.374 1.955
H17 0.422 0.374 2.762
H18 -1.727 0.768 1.715
H19 -2.807 -0.644 -1.277
H20 -3.300 0.242 0.147
H21 -2.731 2.930 -2.277
H22 -0.094 1.342 -0.941

Bonds of each atom but hydrogen, with their lengths:
C1: C2 1.505, H12 1.091, H13 1.091, H14 1.085
C2: C1 1.505, O3 1.213, C4 1.518
O3: C2 1.213
C4: C2 1.518, C5 1.493, H15 1.095, H16 1.090
C5: C4 1.493, C6 1.333, H17 1.079
C6: C5 1.333, O7 1.353, H18 1.084
O7: C6 1.353, C8 1.436
C8: O7 1.436, B9 1.589, H19 1.089, H20 1.094
B9: C8 1.589, O10 1.363, O11 1.347
O10: B9 1.363, H21 0.960
O11: B9 1.347, H22 0.970

Double bonds: C2=O3, C5=C6

SMILES: CC(=O)C/C=C\OCB(O)O

---

atom x y z
C1 2.309 -0.473 -2.236
O2 1.279 -1.286 -2.760
O3 0.552 -1.787 -1.611
C4 -0.686 -1.092 -1.601
C5 -1.482 -1.626 -0.429
C6 -0.790 -1.434 0.925
C7 -0.482 0.009 1.220
C8 -1.508 0.904 1.530
C9 -1.237 2.246 1.766
C10 0.071 2.717 1.694
C11 1.101 1.835 1.391
C12 0.824 0.492 1.155
H13 2.849 -0.107 -3.108
H14 2.978 -1.056 -1.603
H15 1.902 0.368 -1.672
H16 -1.208 -1.271 -2.541
H17 -0.503 -0.018 -1.494
H18 -2.444 -1.109 -0.427
H19 -1.684 -2.686 -0.586
H20 0.134 -2.012 0.942
H21 -1.437 -1.837 1.706
H22 -2.527 0.543 1.593
H23 -2.044 2.924 2.008
H24 0.283 3.761 1.878
H25 2.120 2.192 1.339
H26 1.626 -0.194 0.917

Bonds of each atom but hydrogen, with their lengths:
C1: O2 1.413, H13 1.089, H14 1.090, H15 1.091
O2: C1 1.413, O3 1.449
O3: O2 1.449, C4 1.420
C4: O3 1.420, C5 1.514, H16 1.090, H17 1.095
C5: C4 1.514, C6 1.533, H18 1.092, H19 1.090
C6: C5 1.533, C7 1.505, H20 1.090, H21 1.091
C7: C6 1.505, C8 1.396, C12 1.394
C8: C7 1.396, C9 1.389, H22 1.083
C9: C8 1.389, C10 1.392, H23 1.081
C10: C9 1.392, C11 1.389, H24 1.081
C11: C10 1.389, C12 1.391, H25 1.081
C12: C7 1.394, C11 1.391, H26 1.082

Aromatic bonds: C7:C8, C7:C12, C8:C9, C9:C10, C10:C11, C11:C12

SMILES: COOCCCc1ccccc1